# Reaction energies, calculated (gas phase, 298.15 K, machine-learned potential, ±3 kJ/mol)

reaction: type, reaction enthalpy (kJ/mol), Gibbs energy of reaction (kJ/mol)
O=C1CCC(Br)CC1[N+](=O)[O-] -> O=C1CCC=CC1[N+](=O)[O-] + Br (hydrogen bromide): loss of hydrogen bromide, 75, 28
O=C1CCC(Br)CC1[N+](=O)[O-] + Cl (hydrogen chloride) -> O=C1CCC(Cl)CC1[N+](=O)[O-] + Br (hydrogen bromide): exchange of bromine for chlorine, 8, 7
O=C1CCC(Br)CC1c1ccccc1 + O (water) -> OC1(O)CCC(Br)CC1c1ccccc1: hydration of the carbonyl group, -39, 11
O=C1CCC(Br)CC1c1ccccc1 + ClCl (chlorine) -> O=C1CCC(Br)CC1(Cl)c1ccccc1 + Cl (hydrogen chloride): chlorination of a saturated carbon, -113, -109
O=C1CCC(C(=O)O)CC1 + [H][H] (hydrogen) -> O=C(O)C1CCC(O)CC1: hydrogenation of the C=O bond, -65, -28
O=C1CCC(C(=O)O)CC1 + ClCl (chlorine) -> O=C1CCC(C(=O)O)CC1Cl + Cl (hydrogen chloride): chlorination of a saturated carbon, -120, -118
O=C1CCC(C(=O)O)CC1Br + ClCl (chlorine) -> O=C1C(Cl)CC(C(=O)O)CC1Br + Cl (hydrogen chloride): chlorination of a saturated carbon, -111, -108
O=C1CCC(C(=O)O)CC1Br + ClCl (chlorine) -> O=C1CCC(Cl)(C(=O)O)CC1Br + Cl (hydrogen chloride): chlorination of a saturated carbon, -108, -104
O=C1CCC(C(=O)O)CC1Cl + ClCl (chlorine) -> O=C1CCC(Cl)(C(=O)O)CC1Cl + Cl (hydrogen chloride): chlorination of a saturated carbon, -110, -105
O=C1CCC(C(=O)O)CC1Cl + CO (methanol) -> COC(=O)C1CCC(=O)C(Cl)C1 + O (water): esterification with methanol, -22, -17
O=C1CCC(C(=O)O)CC1F + CO (methanol) -> COC1(O)CCC(C(=O)O)CC1F: addition of methanol to the carbonyl group, -55, 1
O=C1CCC(C(=O)O)CC1F + O (water) -> O=C(O)C1CCC(O)(O)C(F)C1: hydration of the carbonyl group, -42, 8
O=C1CCC(C(F)(F)F)CC1 + CO (methanol) -> COC1(O)CCC(C(F)(F)F)CC1: addition of methanol to the carbonyl group, -49, 8
O=C1CCC(C(F)(F)F)CC1 + NO (hydroxylamine) -> ON=C1CCC(C(F)(F)F)CC1 + O (water): oxime formation, -49, -41
O=C1CCC(C(F)(F)F)CC1C1CC1 + CN (methylamine) -> CN=C1CCC(C(F)(F)F)CC1C1CC1 + O (water): imine formation with methylamine, -2, 4
O=C1CCC(C(F)(F)F)CC1C1CC1 + O (water) -> OC1(O)CCC(C(F)(F)F)CC1C1CC1: hydration of the carbonyl group, -38, 13